Vibrations (calculated, isolated molecules, harmonic)

**O=C(CC(F)F)NCc1ccc(F)cc1, C10H10F3NO**

Vibrational wavenumbers, cm⁻¹: 9, 19, 35, 53, 79, 134, 150, 220, 257, 304, 344, 373, 415, 422, 440, 463, 493, 502, 565, 569, 642, 654, 716, 738, 781, 833, 847, 862, 899, 907, 956, 984, 1034, 1036, 1041, 1101, 1116, 1121, 1150, 1179, 1215, 1236, 1265, 1271, 1279, 1323, 1333, 1351, 1393, 1408, 1436, 1452, 1469, 1485, 1554, 1563, 1646, 1660, 1744, 3067, 3074, 3124, 3128, 3143, 3177, 3188, 3216, 3217, 3647
Zero-point energy: 499.5 kJ/mol
Entropy at 298.15 K (vibrations below 60 cm^-1 counted as 60): 496.2 J/(mol K)
Rotational constants (GHz): 1.128, 0.266, 0.231

**O=C(CC1CC1)NCBr, C6H10BrNO**

Vibrational wavenumbers, cm⁻¹: 30, 55, 67, 121, 148, 282, 288, 326, 391, 463, 561, 598, 632, 676, 787, 809, 842, 845, 910, 949, 996, 1025, 1055, 1086, 1144, 1155, 1158, 1207, 1226, 1236, 1260, 1277, 1311, 1320, 1426, 1462, 1474, 1477, 1519, 1542, 1768, 3043, 3102, 3135, 3138, 3150, 3161, 3218, 3227, 3244, 3624
Zero-point energy: 412.4 kJ/mol
Entropy at 298.15 K (vibrations below 60 cm^-1 counted as 60): 423.0 J/(mol K)
Rotational constants (GHz): 2.067, 0.502, 0.438

**O=C(CC1CC1)NCCO, C7H13NO2**

Vibrational wavenumbers, cm⁻¹: 26, 64, 77, 114, 147, 186, 240, 313, 330, 383, 460, 492, 508, 615, 648, 680, 785, 800, 830, 843, 911, 920, 955, 984, 1025, 1055, 1084, 1104, 1115, 1144, 1145, 1159, 1207, 1227, 1261, 1270, 1293, 1315, 1330, 1382, 1404, 1427, 1464, 1476, 1477, 1493, 1512, 1519, 1576, 1719, 2992, 3046, 3053, 3079, 3102, 3113, 3138, 3151, 3159, 3227, 3245, 3646, 3653
Zero-point energy: 526.9 kJ/mol
Entropy at 298.15 K (vibrations below 60 cm^-1 counted as 60): 429.1 J/(mol K)
Rotational constants (GHz): 3.073, 0.644, 0.575